Relaxed molecules, calculated positions (Å). Atoms in no particular order

C1: at (1.239, -3.516, -2.657)
H2: at (-1.955, -0.042, 1.606)
H3: at (1.869, 0.532, -0.830)
H4: at (2.506, -3.008, -1.009)
C5: at (0.228, -3.075, -3.509)
C6: at (-0.277, -3.946, -4.531)
C7: at (-1.593, 1.979, 2.191)
N8: at (-0.454, -0.132, 3.025)
O9: at (-0.346, 1.425, -0.200)
H10: at (0.063, 5.028, 2.476)
H11: at (1.639, -4.513, -2.772)
C12: at (1.721, -2.667, -1.669)
H13: at (-2.226, 1.981, 3.083)
O14: at (0.619, 2.585, 2.842)
N15: at (-0.686, -4.649, -5.355)
H16: at (0.195, 0.503, 3.473)
H17: at (-1.696, 4.705, 2.523)
H18: at (-2.201, 2.333, 1.359)
C19: at (1.708, -0.469, -0.431)
H20: at (-1.072, -1.451, -4.042)
H21: at (-0.202, 0.053, -2.265)
H22: at (2.652, -0.841, -0.038)
C23: at (0.196, -0.945, -2.384)
C24: at (1.206, -1.381, -1.522)
H25: at (-0.812, 4.492, 1.020)
C26: at (-0.460, 2.957, 2.424)
C27: at (-1.096, 0.562, 1.914)
C28: at (-0.294, -1.784, -3.372)
C29: at (-0.738, 4.396, 2.104)
H30: at (-1.141, -0.417, 3.709)
N31: at (0.772, -0.347, 0.668)
C32: at (-0.179, 0.601, 0.690)
H33: at (0.818, -0.948, 1.476)

Bonds of each atom but hydrogen, with their lengths:
C1: C5 1.394, H11 1.080, C12 1.389
C5: C1 1.394, C6 1.435, C28 1.399
C6: C5 1.435, N15 1.158
C7: H13 1.094, H18 1.090, C26 1.515, C27 1.527
N8: H16 1.012, C27 1.459, H30 1.010
O9: C32 1.224
C12: C1 1.389, H4 1.081, C24 1.393
O14: C26 1.215
N15: C6 1.158
C19: H3 1.090, H22 1.088, C24 1.508, N31 1.449
C23: H21 1.081, C24 1.398, C28 1.386
C24: C12 1.393, C19 1.508, C23 1.398
C26: C7 1.515, O14 1.215, C29 1.500
C27: H2 1.094, C7 1.527, N8 1.459, C32 1.530
C28: C5 1.399, H20 1.079, C23 1.386
C29: H10 1.086, H17 1.090, H25 1.091, C26 1.500
N31: C19 1.449, C32 1.343, H33 1.008
C32: O9 1.224, C27 1.530, N31 1.343

Double bonds: O9=C32, O14=C26
Triple bond: C6#N15
Aromatic bonds: C1:C5, C1:C12, C5:C28, C12:C24, C23:C24, C23:C28

SMILES: CC(=O)C[C@H](N)C(=O)NCc1ccc(C#N)cc1

Atoms in the order of the SMILES: C29, C26, O14, C7, C27, N8, C32, O9, N31, C19, C24, C23, C28, C5, C6, N15, C1, C12


N1: at (0.898, 0.233, -0.987)
C2: at (-0.685, -0.717, 0.692)
H3: at (-2.319, 0.991, 0.834)
S4: at (-2.353, -0.182, 0.193)
C5: at (0.387, 0.202, 0.176)
F6: at (-0.106, 1.953, 1.658)
F7: at (1.489, 0.576, 2.210)
C8: at (0.418, -0.722, -1.974)
H9: at (0.656, -1.745, -1.672)
H10: at (-0.568, -1.713, 0.273)
H11: at (1.651, 1.875, 0.695)
H12: at (-0.636, -0.793, 1.775)
C13: at (0.922, 1.213, 1.151)
H14: at (-0.663, -0.644, -2.103)
H15: at (0.905, -0.524, -2.922)

Bonds of each atom but hydrogen, with their lengths:
N1: C5 1.271, C8 1.455
C2: S4 1.821, C5 1.503, H10 1.087, H12 1.087
S4: C2 1.821, H3 1.337
C5: N1 1.271, C2 1.503, C13 1.503
F6: C13 1.364
F7: C13 1.360
C8: N1 1.455, H9 1.093, H14 1.091, H15 1.084
C13: C5 1.503, F6 1.364, F7 1.360, H11 1.085

Double bond: N1=C5

SMILES: C/N=C(\CS)C(F)F

Atoms in the order of the SMILES: C8, N1, C5, C2, S4, C13, F7, F6


C1: at (2.832, 0.449, -0.209)
C2: at (-1.451, -0.600, 2.160)
H3: at (1.916, -1.748, -3.253)
C4: at (-1.797, 0.614, 3.021)
C5: at (-0.720, -0.212, 0.904)
C6: at (3.696, 0.377, -1.291)
H7: at (3.092, 1.037, 0.661)
H8: at (4.630, 0.919, -1.297)
Cl9: at (4.422, -0.516, -3.731)
H10: at (-3.414, 0.036, 0.419)
C11: at (3.347, -0.413, -2.380)
C12: at (-2.768, 0.340, -0.395)
C13: at (1.618, -0.239, -0.218)
H14: at (-2.445, 1.301, 2.478)
H15: at (-2.694, 1.128, -2.353)
H16: at (-0.818, -1.275, 2.734)
C17: at (0.763, -0.168, 1.007)
C18: at (-3.314, 0.809, -1.526)
C19: at (-1.334, 0.227, -0.216)
H20: at (-0.889, 1.148, 3.297)
H21: at (0.367, -1.589, -1.327)
C22: at (2.156, -1.126, -2.402)
C23: at (1.291, -1.029, -1.320)
H24: at (-4.384, 0.885, -1.646)
H25: at (-0.728, 0.551, -1.053)
O26: at (1.292, -0.066, 2.102)
H27: at (-2.307, 0.309, 3.933)
H28: at (-2.357, -1.148, 1.901)

Bonds of each atom but hydrogen, with their lengths:
C1: C6 1.387, H7 1.082, C13 1.395
C2: C4 1.528, C5 1.504, H16 1.089, H28 1.090
C4: C2 1.528, H14 1.089, H20 1.089, H27 1.089
C5: C2 1.504, C17 1.487, C19 1.351
C6: C1 1.387, H8 1.080, C11 1.390
Cl9: C11 1.730
C11: C6 1.390, Cl9 1.730, C22 1.388
C12: H10 1.083, C18 1.341, C19 1.450
C13: C1 1.395, C17 1.496, C23 1.395
C17: C5 1.487, C13 1.496, O26 1.220
C18: C12 1.341, H15 1.082, H24 1.079
C19: C5 1.351, C12 1.450, H25 1.083
C22: H3 1.081, C11 1.388, C23 1.389
C23: C13 1.395, H21 1.080, C22 1.389
O26: C17 1.220

Double bonds: C5=C19, C12=C18, C17=O26
Aromatic bonds: C1:C6, C1:C13, C6:C11, C11:C22, C13:C23, C22:C23

SMILES: C=C/C=C(\CC)C(=O)c1ccc(Cl)cc1

Atoms in the order of the SMILES: C18, C12, C19, C5, C2, C4, C17, O26, C13, C23, C22, C11, Cl9, C6, C1


C1: at (1.298, 4.354, -0.225)
C2: at (-0.541, -2.415, -0.010)
H3: at (3.109, 3.838, 0.807)
H4: at (-2.499, -3.778, 1.215)
O5: at (-0.813, -3.745, 0.003)
H6: at (-1.091, 2.381, -1.180)
C7: at (0.646, 1.699, -0.111)
H8: at (-2.817, -3.737, -0.538)
H9: at (-2.166, -5.209, 0.214)
C10: at (-1.489, -1.414, 0.181)
H11: at (1.524, 5.410, -0.279)
C12: at (1.171, -0.742, -0.265)
C13: at (0.234, 0.282, -0.076)
C14: at (0.794, -2.071, -0.233)
C15: at (-2.154, -4.124, 0.238)
N16: at (0.141, 3.970, -0.769)
H17: at (-2.524, -1.652, 0.365)
C18: at (-0.160, 2.673, -0.709)
H19: at (2.509, 1.419, 0.928)
C20: at (1.852, 2.128, 0.442)
C21: at (2.185, 3.473, 0.382)
H22: at (-1.833, 0.691, 0.317)
H23: at (2.205, -0.490, -0.457)
C24: at (-1.092, -0.078, 0.146)
H25: at (1.513, -2.863, -0.386)

Bonds of each atom but hydrogen, with their lengths:
C1: H11 1.081, N16 1.335, C21 1.390
C2: O5 1.358, C10 1.392, C14 1.397
O5: C2 1.358, C15 1.413
C7: C13 1.476, C18 1.399, C20 1.394
C10: C2 1.392, H17 1.078, C24 1.394
C12: C13 1.401, C14 1.382, H23 1.081
C13: C7 1.476, C12 1.401, C24 1.392
C14: C2 1.397, C12 1.382, H25 1.081
C15: H4 1.092, O5 1.413, H8 1.092, H9 1.085
N16: C1 1.335, C18 1.333
C18: H6 1.083, C7 1.399, N16 1.333
C20: C7 1.394, H19 1.082, C21 1.387
C21: C1 1.390, H3 1.081, C20 1.387
C24: C10 1.394, C13 1.392, H22 1.082

Aromatic bonds: C1:N16, C1:C21, C2:C10, C2:C14, C7:C18, C7:C20, C10:C24, C12:C13, C12:C14, C13:C24, N16:C18, C20:C21

SMILES: COc1ccc(-c2cccnc2)cc1

Atoms in the order of the SMILES: C15, O5, C2, C14, C12, C13, C7, C20, C21, C1, N16, C18, C24, C10


C1: at (-0.111, 0.008, -1.527)
C2: at (-1.692, 2.120, 0.206)
H3: at (-1.937, -2.636, 3.174)
C4: at (2.239, -0.491, -1.618)
H5: at (-0.905, 2.861, 0.355)
C6: at (2.357, -0.197, -0.259)
H7: at (-2.649, 0.479, 2.075)
C8: at (3.396, -0.890, -2.366)
C9: at (1.236, 0.187, 0.459)
H10: at (1.319, 0.399, 1.516)
C11: at (-1.196, 0.758, 0.589)
O12: at (-2.219, -1.734, 2.974)
H13: at (-1.946, 2.142, -0.855)
C14: at (1.001, -0.392, -2.253)
N15: at (4.331, -1.208, -2.972)
C16: at (-1.803, 0.054, 1.555)
H17: at (-1.071, 0.084, -2.019)
H18: at (-2.567, 2.405, 0.785)
H19: at (0.918, -0.624, -3.304)
C20: at (-1.434, -1.318, 1.954)
O21: at (-0.579, -2.016, 1.472)
C22: at (-0.006, 0.287, -0.165)
H23: at (3.320, -0.278, 0.225)

Bonds of each atom but hydrogen, with their lengths:
C1: C14 1.387, H17 1.081, C22 1.394
C2: H5 1.091, C11 1.499, H13 1.091, H18 1.087
C4: C6 1.395, C8 1.434, C14 1.395
C6: C4 1.395, C9 1.386, H23 1.081
C8: C4 1.434, N15 1.159
C9: C6 1.386, H10 1.081, C22 1.394
C11: C2 1.499, C16 1.341, C22 1.485
O12: H3 0.966, C20 1.353
C14: C1 1.387, C4 1.395, H19 1.079
N15: C8 1.159
C16: H7 1.080, C11 1.341, C20 1.476
C20: O12 1.353, C16 1.476, O21 1.204
O21: C20 1.204
C22: C1 1.394, C9 1.394, C11 1.485

Double bonds: C11=C16, C20=O21
Triple bond: C8#N15
Aromatic bonds: C1:C14, C1:C22, C4:C6, C4:C14, C6:C9, C9:C22

SMILES: C/C(=C/C(=O)O)c1ccc(C#N)cc1

Atoms in the order of the SMILES: C2, C11, C16, C20, O21, O12, C22, C9, C6, C4, C8, N15, C14, C1


O1: at (-0.681, -0.984, -2.628)
C2: at (-1.345, -1.778, 0.762)
C3: at (-0.973, -1.742, -1.737)
C4: at (0.965, 1.828, 1.010)
C5: at (0.794, 2.032, -0.482)
C6: at (1.504, 0.441, 1.367)
H7: at (-0.215, 0.889, -1.748)
C8: at (-1.870, -1.341, -0.579)
O9: at (-0.491, -0.851, 1.382)
H10: at (-0.002, 1.990, 1.488)
H11: at (0.651, 3.091, -0.701)
H12: at (1.506, 0.312, 2.449)
H13: at (1.683, 1.690, -1.017)
O14: at (1.073, -1.404, -0.123)
C15: at (0.709, -0.680, 0.768)
H16: at (-2.012, -0.265, -0.601)
O17: at (-0.350, 1.295, -0.886)
H18: at (2.522, 0.326, 0.999)
H19: at (1.656, 2.574, 1.407)
H20: at (-2.817, -1.863, -0.723)
H21: at (-0.650, -2.792, -1.753)
O22: at (-1.656, -2.767, 1.344)

Bonds of each atom but hydrogen, with their lengths:
O1: C3 1.206
C2: C8 1.505, O9 1.405, O22 1.189
C3: O1 1.206, C8 1.519, H21 1.099
C4: C5 1.516, C6 1.530, H10 1.091, H19 1.092
C5: C4 1.516, H11 1.091, H13 1.092, O17 1.420
C6: C4 1.530, H12 1.090, C15 1.499, H18 1.089
C8: C2 1.505, C3 1.519, H16 1.086, H20 1.091
O9: C2 1.405, C15 1.359
O14: C15 1.204
C15: C6 1.499, O9 1.359, O14 1.204
O17: C5 1.420, H7 0.962
O22: C2 1.189

Double bonds: O1=C3, C2=O22, O14=C15

SMILES: O=CCC(=O)OC(=O)CCCO

Atoms in the order of the SMILES: O1, C3, C8, C2, O22, O9, C15, O14, C6, C4, C5, O17